**Bond dissociation enthalpy by substituent (computed, isolated molecules, 298.15 K, from a machine-learned potential, ±2 kJ/mol)**

| substituent | molecule | product | bond dissociation enthalpy (kJ/mol) |
| --- | --- | --- | --- |
| mercapto | NC(=O)c1ccc(S)o1 | NC(=O)c1[c]cc(S)o1 + [H] | 501.0 |
| acetamido | CC(=O)Nc1ccc(C(N)=O)o1 | CC(=O)Nc1c[c]c(C(N)=O)o1 + [H] | 505.0 |
| isopropyl | CC(C)c1ccc(C(N)=O)o1 | CC(C)c1c[c]c(C(N)=O)o1 + [H] | 505.4 |
| amino | NC(=O)c1ccc(N)o1 | NC(=O)c1[c]cc(N)o1 + [H] | 505.8 |
| H | NC(=O)c1ccco1 | NC(=O)c1[c]cco1 + [H] | 507.8 |
| formyl | NC(=O)c1ccc(C=O)o1 | NC(=O)c1[c]cc(C=O)o1 + [H] | 509.4 |
| nitroamino | NC(=O)c1ccc(N[N+](=O)[O-])o1 | NC(=O)c1[c]cc(N[N+](=O)[O-])o1 + [H] | 509.9 |
| peroxycarboxy | NC(=O)c1ccc(C(=O)OO)o1 | NC(=O)c1[c]cc(C(=O)OO)o1 + [H] | 510.7 |

| substituent | molecule | product | bond dissociation enthalpy (kJ/mol) |
| --- | --- | --- | --- |
| cyclopropyl | Sc1ccc2ccc(C3CC3)cc2n1 | Sc1c[c]c2ccc(C3CC3)cc2n1 + [H] | 470.7 |
| tert-butyl | CC(C)(C)c1ccc2ccc(S)nc2c1 | CC(C)(C)c1ccc2[c]cc(S)nc2c1 + [H] | 470.9 |
| H | Sc1ccc2ccccc2n1 | Sc1c[c]c2ccccc2n1 + [H] | 471.1 |
| hydroxymethyl | OCc1ccc2ccc(S)nc2c1 | OCc1ccc2[c]cc(S)nc2c1 + [H] | 471.4 |
| mercapto | Sc1ccc2ccc(S)nc2c1 | Sc1ccc2[c]cc(S)nc2c1 + [H] | 471.5 |
| fluoro | Fc1ccc2ccc(S)nc2c1 | Fc1ccc2[c]cc(S)nc2c1 + [H] | 471.7 |
| chloro | Sc1ccc2ccc(Cl)cc2n1 | Sc1c[c]c2ccc(Cl)cc2n1 + [H] | 471.9 |
| carboxy | O=C(O)c1ccc2ccc(S)nc2c1 | O=C(O)c1ccc2[c]cc(S)nc2c1 + [H] | 472.2 |